Bonds broken and formed, computed (isolated molecules, 298.15 K, bond dissociation enthalpies in kcal/mol, machine-learned potential, ±0.6 kcal/mol):

CCC1CCN(C(C)=O)C(=O)C1 + chlorine (ClCl) -> CC(=O)N1CCC(C(C)Cl)CC1=O + hydrogen chloride (Cl); broken C-H in CCC1CCN(C(C)=O)C(=O)C1 98.9, Cl-Cl in chlorine (ClCl) 57.8; formed C-Cl in CC(=O)N1CCC(C(C)Cl)CC1=O 84.9, H-Cl in hydrogen chloride (Cl) 103.0; ΔH 156.7 - 187.9 = -31.2 kcal/mol